Computed bond strengths of Fc1ccc(C2C=CCCC2[SiH3])cc1 (gas phase, 298.15 K, ±2 kJ/mol):

bond,radicals formed,bond dissociation enthalpy (kJ/mol)
C-H,Fc1ccc([C]2C=CCCC2[SiH3])cc1 + hydrogen atom ([H]),319.4
C-Si,Fc1ccc(C2[CH]CCC=C2)cc1 + [SiH3],348.9
C-H,Fc1ccc(C2C=C[CH]CC2[SiH3])cc1 + hydrogen atom ([H]),350.8
C-C,Fc1cc[c]cc1 + [SiH3]C1[CH]C=CCC1,360.8
Si-H,Fc1ccc(C2C=CCCC2[SiH2])cc1 + hydrogen atom ([H]),385.6
C-H,Fc1ccc(C2C=CCC[C]2[SiH3])cc1 + hydrogen atom ([H]),394.5
C-H,Fc1ccc(C2C=CC[CH]C2[SiH3])cc1 + hydrogen atom ([H]),406.2
C-H,Fc1ccc(C2C=[C]CCC2[SiH3])cc1 + hydrogen atom ([H]),456.5
C-H,Fc1ccc(C2[C]=CCCC2[SiH3])cc1 + hydrogen atom ([H]),459.4
C-H,Fc1c[c]c(C2C=CCCC2[SiH3])cc1 + hydrogen atom ([H]),472.4
C-H,Fc1[c]cc(C2C=CCCC2[SiH3])cc1 + hydrogen atom ([H]),481.6
C-F,fluorine atom ([F]) + [SiH3]C1CCC=CC1c1cc[c]cc1,529.8